Geometry and vibrations (computed, gas phase, Å, at the energy minimum)

C=C[C@H]1CC[C@@H](CC)C[C@H]1c1ccccc1, C16H22

Frequencies (harmonic, cm-1): 19, 52, 56, 73, 90, 103, 175, 201, 237, 242, 258, 273, 322, 333, 355, 404, 410, 443, 483, 497, 530, 617, 627, 644, 702, 709, 769, 773, 804, 833, 851, 855, 910, 922, 925, 936, 941, 966, 984, 998, 1002, 1016, 1019, 1022, 1048, 1052, 1072, 1082, 1096, 1108, 1131, 1156, 1170, 1177, 1195, 1202, 1231, 1245, 1263, 1276, 1305, 1315, 1321, 1322, 1331, 1336, 1352, 1363, 1373, 1385, 1389, 1400, 1410, 1418, 1469, 1486, 1487, 1492, 1494, 1504, 1509, 1516, 1533, 1631, 1652, 1689, 2980, 2999, 3014, 3017, 3020, 3024, 3034, 3037, 3054, 3067, 3076, 3078, 3109, 3119, 3137, 3149, 3162, 3179, 3188, 3197, 3207, 3231
Zero-point energy: 893.9 kJ/mol
Entropy at 298.15 K (vibrations below 60 cm^-1 counted as 60): 520.6 J/(mol K)
Rotational constants (GHz): 0.794, 0.345, 0.284

38
C=C[C@H]1CC[C@@H](CC)C[C@H]1c1ccccc1
H 1.1237 0.5452 3.3893
C -0.3851 0.3612 -0.5090
C 0.4628 -0.1107 -4.1809
C 0.5414 0.6318 0.6774
C -0.1434 0.3144 -3.0043
H -2.7725 0.9191 0.7528
C -1.4163 -3.0642 -0.5453
H 1.3340 1.3088 0.3544
H -1.9493 0.7535 3.0618
C -2.2916 -0.0090 1.0758
C -1.5337 -0.6015 -0.1205
H -2.2164 -0.6588 -0.9729
H -0.9959 0.9813 -3.0512
H 2.8972 -2.0395 -2.8411
C 1.4322 -0.9501 -1.7190
H 2.4984 2.1475 2.0571
H 2.3414 2.7290 3.7073
H 0.0608 1.8430 3.8888
C 2.0440 -1.3775 -2.8930
H -1.0536 -4.0517 -0.2980
H -0.8694 1.3137 -0.7537
H 0.0808 0.2243 -5.1351
H 1.8197 -1.2902 -0.7689
C 1.7858 2.5086 2.7970
H -0.6515 2.1790 1.5393
C -0.2214 1.2215 1.8626
H 2.0404 -1.2902 -5.0393
C 1.5625 -0.9600 -4.1281
C 0.6831 1.4920 3.0615
H -0.9576 -0.6310 2.6575
H 1.0320 -0.2908 1.0035
C -1.3728 0.2978 2.2539
C 0.3300 -0.0955 -1.7567
H -2.0788 -2.9758 -1.3970
C -1.0571 -1.9949 0.1635
H -0.3856 -2.1327 1.0044
H 1.3674 3.4453 2.4263
H -3.0855 -0.6930 1.3797

C=C[C@H]1CC[C@@H](CC)C[C@@H]1c1ccccc1, C16H22

Frequencies (harmonic, cm-1): 32, 50, 56, 61, 86, 110, 184, 196, 220, 246, 263, 297, 328, 335, 374, 410, 425, 441, 488, 496, 539, 599, 627, 653, 678, 711, 758, 777, 796, 828, 854, 856, 900, 921, 927, 932, 961, 967, 985, 1002, 1005, 1016, 1016, 1020, 1050, 1054, 1071, 1082, 1092, 1101, 1125, 1146, 1171, 1181, 1197, 1200, 1224, 1243, 1257, 1274, 1298, 1312, 1315, 1325, 1329, 1345, 1356, 1370, 1378, 1381, 1385, 1397, 1411, 1417, 1463, 1484, 1487, 1495, 1498, 1501, 1509, 1519, 1532, 1632, 1652, 1693, 3003, 3006, 3015, 3020, 3026, 3030, 3031, 3035, 3065, 3069, 3079, 3079, 3109, 3115, 3124, 3142, 3166, 3170, 3184, 3193, 3206, 3233
Zero-point energy: 894.1 kJ/mol
Entropy at 298.15 K (vibrations below 60 cm^-1 counted as 60): 520.5 J/(mol K)
Rotational constants (GHz): 0.763, 0.372, 0.295

38
C=C[C@H]1CC[C@@H](CC)C[C@@H]1c1ccccc1
H -1.7048 -3.8570 1.3538
C -0.3430 1.0851 -2.2874
H -3.5079 3.0252 -1.2471
C 2.0621 -0.3992 1.2430
C -0.1862 -1.3629 -0.3541
H -0.2687 -1.4045 2.4868
C -0.2563 -2.3791 1.9952
C -1.6825 -2.9003 1.8775
C 2.1383 2.9127 0.0187
C -1.0075 1.8756 -3.2165
H 2.4734 -2.0159 -0.1002
H 3.1133 -0.1202 1.3298
H -2.6674 3.1942 -3.5710
H 0.5450 0.5452 -2.5907
C 1.9387 -1.8655 0.8425
H 0.9987 2.1977 1.6190
H 0.3014 -1.4933 -1.3250
C 0.4827 -2.2955 0.6573
H 1.8949 0.4283 -0.7277
C -0.8031 0.9834 -0.9725
H -2.1261 -3.0474 2.8614
C 1.3800 0.5312 0.2343
C -0.0917 0.1168 0.0371
H -2.3178 1.6258 0.3983
H 2.1910 3.9240 0.3952
H 2.4244 -2.5001 1.5871
H -1.2339 -1.6303 -0.5003
H 2.6291 2.7057 -0.9236
C 1.4894 1.9558 0.6795
C -2.6208 2.4837 -1.5449
H -2.3208 -2.2077 1.3301
H 0.4778 -3.3041 0.2308
C -2.1507 2.5790 -2.8484
H -0.5999 0.2563 0.9980
H 1.6169 -0.2379 2.2291
C -1.9487 1.6925 -0.6177
H -0.6342 1.9434 -4.2289
H 0.3154 -3.0406 2.6514

O=C(O)Cc1cc(CF)n[nH]1, C6H7FN2O2

Frequencies (harmonic, cm-1): 30, 42, 61, 112, 164, 216, 302, 352, 386, 440, 518, 610, 626, 668, 679, 714, 759, 796, 821, 904, 962, 996, 1014, 1042, 1054, 1155, 1173, 1201, 1234, 1266, 1305, 1327, 1395, 1414, 1455, 1462, 1504, 1507, 1523, 1619, 1811, 3039, 3072, 3125, 3136, 3264, 3654, 3766
Zero-point energy: 356.9 kJ/mol
Entropy at 298.15 K (vibrations below 60 cm^-1 counted as 60): 422.4 J/(mol K)
Rotational constants (GHz): 3.969, 0.472, 0.434

18
O=C(O)Cc1cc(CF)n[nH]1
O -1.3597 2.3693 -2.8263
H -1.3343 2.0821 -0.1262
H -1.8792 2.1484 -3.6102
H 2.7639 -1.8168 1.9229
C 0.8953 0.1545 0.8399
C -0.1457 0.3084 -0.0484
H 0.2026 2.2082 -0.9415
H 1.5868 0.9093 1.1698
H -1.4855 -1.1420 -0.7736
C 0.8354 -1.1988 1.2315
C -1.3514 1.2753 -2.0493
N -0.1633 -1.8356 0.6263
O -1.9022 0.2505 -2.3628
C -0.6279 1.5319 -0.7545
F 1.5570 -1.4294 3.4701
C 1.7119 -1.9306 2.1797
H 1.4425 -2.9838 2.1890
N -0.7462 -0.9008 -0.1365

CCC(=O)/C=C(\O)C1CCC1, C9H14O2

Frequencies (harmonic, cm-1): 32, 47, 95, 116, 123, 167, 218, 266, 280, 287, 362, 395, 570, 589, 630, 704, 717, 779, 791, 798, 820, 905, 936, 942, 946, 958, 960, 1017, 1039, 1045, 1088, 1098, 1136, 1165, 1211, 1225, 1253, 1257, 1262, 1280, 1284, 1287, 1366, 1382, 1414, 1424, 1465, 1472, 1483, 1492, 1501, 1509, 1518, 1656, 1691, 3034, 3056, 3069, 3070, 3075, 3079, 3088, 3124, 3133, 3138, 3138, 3146, 3196, 3215
Zero-point energy: 568.3 kJ/mol
Entropy at 298.15 K (vibrations below 60 cm^-1 counted as 60): 442.6 J/(mol K)
Rotational constants (GHz): 3.766, 0.450, 0.431

25
CCC(=O)/C=C(\O)C1CCC1
C 1.4533 0.0510 -1.1611
H -1.1083 -0.8744 -0.9403
H 4.3743 1.0240 -1.6015
C -3.0480 -0.7736 0.9559
C -1.6657 -0.1759 1.0599
H -3.5277 -0.3302 0.0793
O -1.3216 0.4342 2.0816
C 3.4387 0.5320 -1.8536
H 2.2204 2.0709 -0.8877
H -4.8692 -1.0286 2.0768
C -3.8885 -0.5739 2.2025
H -3.4070 -1.0208 3.0693
C 2.1346 1.3404 -1.6893
C 0.4864 0.1779 -0.0414
O 0.9541 0.8479 1.0051
C -0.7737 -0.3389 -0.0654
H 3.1502 -0.2365 0.1734
H -4.0211 0.4846 2.4140
H 3.0495 -1.5493 -1.0240
H 0.2164 0.8603 1.6693
H 1.6978 1.8077 -2.5685
H -2.9296 -1.8344 0.7210
C 2.8720 -0.4913 -0.8471
H 3.5169 0.1050 -2.8520
H 0.9959 -0.5080 -1.9762

COC(=O)C/C=C/CCO, C7H12O3

Frequencies (harmonic, cm-1): 42, 50, 76, 114, 153, 166, 191, 224, 284, 334, 371, 378, 489, 528, 546, 610, 698, 825, 862, 900, 931, 942, 991, 1004, 1033, 1094, 1107, 1132, 1186, 1194, 1216, 1225, 1240, 1248, 1327, 1341, 1362, 1379, 1396, 1430, 1466, 1480, 1485, 1497, 1508, 1515, 1727, 1779, 3000, 3044, 3056, 3067, 3096, 3101, 3107, 3129, 3151, 3157, 3183, 3739
Zero-point energy: 489.9 kJ/mol
Entropy at 298.15 K (vibrations below 60 cm^-1 counted as 60): 441.2 J/(mol K)
Rotational constants (GHz): 2.744, 0.647, 0.547

22
COC(=O)C/C=C/CCO
C 0.6961 0.3752 -1.5145
C 0.6002 -1.0984 -1.1831
H -2.2586 0.8698 2.0652
H -1.3576 3.1353 1.5763
H -1.4162 1.6734 -0.4471
H 0.2732 2.5690 1.9667
H 1.6185 0.5417 -2.0699
O -0.4175 0.0573 2.5628
H -0.1786 -3.5347 -1.7473
H -0.2925 -0.3350 1.6894
H 1.1514 -3.7397 -2.9228
C -1.2768 1.1696 2.4485
H 1.4858 1.2171 0.3678
O 0.9532 -1.8597 -2.2251
H -1.4167 1.5503 3.4588
H 1.4981 -3.5689 -1.1786
C 0.8460 -3.2709 -1.9950
C 0.6056 1.1874 -0.2652
C -0.5254 1.7383 0.1723
H -0.1297 0.6021 -2.1915
O 0.2339 -1.5494 -0.1251
C -0.6923 2.2702 1.5573